# Reaction thermochemistry (calculated, isolated molecules, 298.15 K, ±0.7 kcal/mol)

| reaction | type | ΔH (kcal/mol) | Gibbs energy of reaction (kcal/mol) | log10 K |
| --- | --- | --- | --- | --- |
| COC1CCCC(C(=O)O)O1 + ClCl (chlorine) = COC1CCC(Cl)C(C(=O)O)O1 + Cl (hydrogen chloride) | chlorination of a saturated carbon | -28.0 | -27.4 | 20.1 |